A distorted molecule, calculated positions (Å), displacements from the relaxed shape (Å), forces (eV/Å, ±0.009) and work on the way back, half of force times distance (eV). Atoms in the order of the SMILES, hydrogens last

CC[C@H](O)CC(=O)CCC(=O)O

Positions:
C1 -3.493 1.137 0.765
C2 -2.795 1.709 -0.439
C3 -1.253 1.610 -0.411
O4 -0.778 2.353 -1.483
C5 -0.786 0.254 -0.136
C6 0.749 0.230 -0.144
O7 1.432 1.169 -0.207
C8 1.395 -1.167 0.107
C9 2.853 -1.139 0.233
C10 3.392 -2.457 0.408
O11 3.412 -3.070 1.595
O12 3.734 -3.179 -0.620
H13 -3.329 0.089 0.946
H14 -3.212 1.802 1.672
H15 -4.697 1.335 0.651
H16 -3.109 1.084 -1.331
H17 -3.095 2.728 -0.699
H18 -1.010 2.227 0.552
H19 0.225 2.368 -1.420
H20 -1.046 -0.321 -1.067
H21 -1.151 -0.273 0.605
H22 1.012 -1.795 -0.750
H23 0.952 -1.650 1.008
H24 3.171 -0.469 1.046
H25 3.296 -0.772 -0.725
H26 4.054 -4.043 -0.412

Displacements:
C1 0.034 -0.073 -0.031
C2 0.017 0.016 0.019
C3 0.046 -0.055 -0.061
O4 0.014 0.064 0.033
C5 -0.033 0.004 0.090
C6 -0.004 0.034 -0.030
O7 -0.014 -0.019 0.004
C8 0.036 0.002 -0.011
C9 -0.026 -0.019 0.021
C10 -0.014 0.042 -0.078
O11 -0.049 -0.051 0.025
O12 -0.045 -0.042 0.023
H13 0.016 -0.065 -0.046
H14 -0.010 0.029 0.000
H15 -0.094 -0.007 -0.047
H16 0.000 -0.013 -0.008
H17 0.001 0.006 -0.025
H18 -0.015 -0.007 0.015
H19 0.065 0.011 -0.028
H20 0.000 0.012 0.037
H21 0.022 -0.011 -0.038
H22 -0.024 0.028 -0.054
H23 0.021 -0.066 -0.025
H24 -0.005 0.005 0.012
H25 -0.004 -0.042 -0.015
H26 -0.013 -0.024 -0.038

Forces:
C1 -2.760 2.948 1.357
C2 0.179 -1.571 -2.301
C3 -2.226 3.779 4.112
O4 2.292 -0.728 -0.853
C5 3.527 0.752 -6.673
C6 -1.866 -4.576 1.993
O7 2.211 3.699 -0.722
C8 -3.109 -0.603 -0.652
C9 1.863 2.095 -1.728
C10 0.214 -5.707 7.641
O11 0.006 3.198 -5.009
O12 -0.057 1.615 -2.505
H13 0.091 -0.244 0.122
H14 -0.362 -1.455 -1.095
H15 2.938 -0.724 0.236
H16 0.212 0.644 0.635
H17 0.141 -0.112 0.404
H18 -0.064 -0.835 -1.158
H19 -1.885 -0.010 -0.001
H20 0.124 -0.022 0.566
H21 -1.906 -2.029 3.990
H22 0.656 0.368 0.723
H23 0.067 0.511 -0.456
H24 -0.092 -0.429 -0.299
H25 -0.326 0.177 0.708
H26 0.132 -0.744 0.969

Work:
C1 0.176
C2 0.033
C3 0.281
O4 0.021
C5 0.357
C6 0.104
O7 0.052
C8 0.053
C9 0.062
C10 0.419
O11 0.144
O12 0.061
H13 -0.006
H14 0.019
H15 0.141
H16 0.007
H17 0.005
H18 0.005
H19 0.061
H20 -0.010
H21 0.086
H22 0.022
H23 0.010
H24 0.003
H25 0.008
H26 0.010

Sum of the work: 2.126 eV. Energy above the relaxed shape: 2.199 eV